**Conformers (calculated, gas phase, atoms numbered as in the SMILES, hydrogens last, ±0.4 kJ/mol)**

N#C[C@H]1C[C@H]1S(=O)(=O)N[C@@H](CN)N(CN)c1csnn1:

conformer: shape | ΔE (kJ/mol)
- 1: C4-C5-S6-O7 -112°; C5-S6-N9-C10 87°; S6-N9-C10-C11 168°; N9-C10-C11-N12 -66°; C10-C11-N12-H29 64°; hydrogen bond N15-H···O7 2.27 Å | 0.0
- 2: C4-C5-S6-O7 -96°; C5-S6-N9-C10 124°; S6-N9-C10-C11 81°; N9-C10-C11-N12 -176°; C10-C11-N12-H29 80°; hydrogen bond N9-H···N20 2.12 Å | 0.9
- 3: C4-C5-S6-O7 12°; C5-S6-N9-C10 65°; S6-N9-C10-C11 92°; N9-C10-C11-N12 -176°; C10-C11-N12-H29 -39° | 4.0
- 4: C4-C5-S6-O7 157°; C5-S6-N9-C10 -58°; S6-N9-C10-C11 175°; N9-C10-C11-N12 -55°; C10-C11-N12-H29 161°; hydrogen bond N9-H···N12 2.23 Å | 9.1
- 5: C4-C5-S6-O7 -99°; C5-S6-N9-C10 -110°; S6-N9-C10-C11 148°; N9-C10-C11-N12 47°; C10-C11-N12-H29 -68°; hydrogen bond N9-H···N15 1.98 Å | 12.6

N#C[C@H]1C[C@H]2[C@@H](CC[C@H]2C(=O)N[C@H]2CCNCO2)[C@H]2C[C@H]21:

- 1: C8-C9-C10-O11 49°; C9-C10-N12-C13 5°; C10-N12-C13-C14 165° | 0.0
- 2: C8-C9-C10-O11 42°; C9-C10-N12-C13 179°; C10-N12-C13-C14 82° | 0.3
- 3: C8-C9-C10-O11 33°; C9-C10-N12-C13 -165°; C10-N12-C13-C14 -67° | 1.1
- 4: C8-C9-C10-O11 41°; C9-C10-N12-C13 178°; C10-N12-C13-C14 78° | 1.2